# Computed conformers (isolated molecules, atoms numbered as in the SMILES, hydrogens last, from a machine-learned potential, ±0.004 eV)

## C[C@]12NC[C@@](Cc3nnn[nH]3)([N+](=O)[O-])[C@]1(Cl)N(C(N)=O)C[C@H]2O

conformer	shape	relative energy (eV)
1	C4-C5-C6-C7 -154°; C5-C6-C7-N8 114°; C4-C5-N12-O13 -154°; C15-N17-C18-N19 172°; N17-C18-N19-H33 27°; hydrogen bond N11-H···O13 2.15 Å	0.000
2	C4-C5-C6-C7 33°; C5-C6-C7-N8 -117°; C4-C5-N12-O13 -31°; C15-N17-C18-N19 -14°; N17-C18-N19-H33 33°; hydrogen bond N11-H···O13 2.28 Å; hydrogen bond N19-H···O14 1.85 Å	0.001
3	C4-C5-C6-C7 49°; C5-C6-C7-N8 -96°; C4-C5-N12-O13 -144°; C15-N17-C18-N19 164°; N17-C18-N19-H33 -174°; hydrogen bond N11-H···O13 2.29 Å	0.023
4	C4-C5-C6-C7 32°; C5-C6-C7-N8 -119°; C4-C5-N12-O13 156°; C15-N17-C18-N19 -17°; N17-C18-N19-H33 173°; hydrogen bond N11-H···O14 2.26 Å; hydrogen bond N19-H···O13 1.86 Å	0.093
5	C4-C5-C6-C7 -153°; C5-C6-C7-N8 116°; C4-C5-N12-O13 -157°; C15-N17-C18-N19 170°; N17-C18-N19-H33 166°; hydrogen bond N11-H···O13 2.15 Å	0.148

## C[C@]12NC[C@H](O)[C@@H](CN)C[C@]1(OC(F)(F)F)N(C(N)=O)[C@H]2C(F)F

conformer	shape	relative energy (eV)
1	C4-C5-O6-H32 159°; C5-C7-C8-N9 -174°; C7-C8-N9-H36 59°; C10-C11-O12-C13 -59°; C11-O12-C13-F14 -156°	0.000
2	C4-C5-O6-H32 64°; C5-C7-C8-N9 -173°; C7-C8-N9-H36 -76°; C10-C11-O12-C13 -59°; C11-O12-C13-F14 -35°	0.058
3	C4-C5-O6-H32 65°; C5-C7-C8-N9 -173°; C7-C8-N9-H36 61°; C10-C11-O12-C13 -60°; C11-O12-C13-F14 -155°	0.084
4	C4-C5-O6-H32 -59°; C5-C7-C8-N9 -169°; C7-C8-N9-H36 -74°; C10-C11-O12-C13 -88°; C11-O12-C13-F14 -85°	0.093
5	C4-C5-O6-H32 -64°; C5-C7-C8-N9 -167°; C7-C8-N9-H36 -165°; C10-C11-O12-C13 -82°; C11-O12-C13-F14 -71°	0.131

## C[C@]12NC[C@@H](O)[C@H](CN)C[C@]1(OC(F)(F)F)N(C(N)=O)[C@@H]2C(F)F

conformer	shape	relative energy (eV)
1	C4-C5-O6-H32 155°; C5-C7-C8-N9 69°; C7-C8-N9-H36 69°; C10-C11-O12-C13 -76°; C11-O12-C13-F14 -72°; hydrogen bond O6-H···N9 1.82 Å	0.000
2	C4-C5-O6-H32 -163°; C5-C7-C8-N9 -44°; C7-C8-N9-H36 178°; C10-C11-O12-C13 -76°; C11-O12-C13-F14 51°; hydrogen bond O6-H···N9 2.25 Å	0.098
3	C4-C5-O6-H32 -157°; C5-C7-C8-N9 -46°; C7-C8-N9-H36 178°; C10-C11-O12-C13 -80°; C11-O12-C13-F14 -73°; hydrogen bond O6-H···N9 2.25 Å	0.169
4	C4-C5-O6-H32 -163°; C5-C7-C8-N9 -43°; C7-C8-N9-H36 178°; C10-C11-O12-C13 -77°; C11-O12-C13-F14 -73°; hydrogen bond O6-H···N9 2.29 Å	0.173
5	C4-C5-O6-H32 -165°; C5-C7-C8-N9 176°; C7-C8-N9-H36 -57°; C10-C11-O12-C13 -76°; C11-O12-C13-F14 -72°	0.232